Reaction energies (computed, isolated molecules, 298.15 K, ±1.8 to 4 kJ/mol)

reaction: heat of reaction (kJ/mol); Gibbs energy of reaction (kJ/mol); log10 K
C=C([SiH3])CCF -> C=C([SiH3])C=CF + [H][H]: 105.1; 72.6; -12.7
C=C([SiH3])C1CC=CCC1F -> C=C([SiH3])C=CF + C=CC=C: 164.2; 101.9; -17.9
CSc1cccc(CC(O)CC(F)(F)F)c1 -> CSc1cccc(C=CCC(F)(F)F)c1 + O: 36.4; -13.4; 2.4
CSc1cccc(CCCC(F)(F)F)c1 -> CSc1cccc(C=CCC(F)(F)F)c1 + [H][H]: 114.6; 75.9; -13.3
O=C(O)COC(=O)c1cc(CO)ccc1[N+](=O)[O-] + O -> O=C(O)COC(=O)c1cccc(CO)c1 + O[N+](=O)[O-]: 99.7; 92.9; -16.3
O=C(OC(Cl)C(=O)O)c1cccc(CO)c1 + Cl -> O=C(O)COC(=O)c1cccc(CO)c1 + ClCl: 102.6; 99.9; -17.5